Computed bond lengths and angles (isolated molecules, atoms numbered as in the SMILES, hydrogens last)

CC#C/C=C\[C@@H]1C[C@H]1Cl:

bond: length (Å)
- C1-C2: 1.458
- C2#C3: 1.209
- C3-C4: 1.425
- C4=C5: 1.343
- C5-C6: 1.483
- C6-C7: 1.514
- C7-C8: 1.494
- C8-Cl9: 1.754
- C8-C6: 1.492

angle: value (degrees)
- C1-C2-C3: 178.5
- C2-C3-C4: 178.6
- C3-C4-C5: 123.5
- C4-C5-C6: 124.2
- C5-C6-C7: 120.5
- C5-C6-C8: 119.7
- C7-C6-C8: 59.6
- C6-C7-C8: 59.5
- C7-C8-Cl9: 119.3
- C7-C8-C6: 60.9
- Cl9-C8-C6: 119.1

CO[C@@H]1C[C@H](C(=O)CS(N)(=O)=O)CO[C@H]1C(=O)O:

bond: length (Å)
- C1-O2: 1.417
- O2-C3: 1.415
- C3-C4: 1.525
- C4-C5: 1.532
- C5-C6: 1.528
- C6=O7: 1.211
- C6-C8: 1.514
- C8-S9: 1.772
- S9-N10: 1.642
- S9=O11: 1.428
- S9=O12: 1.427
- C5-C13: 1.520
- C13-O14: 1.425
- O14-C15: 1.403
- C15-C16: 1.522
- C16=O17: 1.200
- C16-O18: 1.349
- C15-C3: 1.530

angle: value (degrees)
- C1-O2-C3: 113.5
- O2-C3-C4: 111.5
- O2-C3-C15: 105.2
- C4-C3-C15: 110.2
- C3-C4-C5: 109.3
- C4-C5-C6: 109.5
- C4-C5-C13: 108.9
- C6-C5-C13: 116.6
- C5-C6-O7: 119.3
- C5-C6-C8: 118.6
- O7-C6-C8: 122.1
- C6-C8-S9: 114.2
- C8-S9-N10: 102.3
- C8-S9-O11: 107.8

O=S(=O)(Nc1ccncn1)c1ncns1:

bond: length (Å)
- O1=S2: 1.416
- S2=O3: 1.422
- S2-N4: 1.631
- N4-C5: 1.402
- C5:C6: 1.392
- C6:C7: 1.384
- C7:N8: 1.337
- N8:C9: 1.329
- C9:N10: 1.333
- S2-C11: 1.767
- C11:N12: 1.306
- N12:C13: 1.362
- C13:N14: 1.317
- N14:S15: 1.639
- N10:C5: 1.330
- S15:C11: 1.703

angle: value (degrees)
- O1-S2-O3: 122.8
- O1-S2-N4: 105.7
- O1-S2-C11: 108.9
- O3-S2-N4: 109.2
- O3-S2-C11: 104.7
- N4-S2-C11: 104.0
- S2-N4-C5: 125.4
- N4-C5-C6: 124.0
- N4-C5-N10: 113.4
- C6-C5-N10: 122.5
- C5-C6-C7: 115.5
- C6-C7-N8: 123.4
- C7-N8-C9: 115.2
- N8-C9-N10: 127.2

CC[C@@H]1CC[C@@H](/C=N\c2ccc3nnsc3c2)NC1:

bond: length (Å)
- C1-C2: 1.523
- C2-C3: 1.525
- C3-C4: 1.526
- C4-C5: 1.524
- C5-C6: 1.527
- C6-C7: 1.503
- C7=N8: 1.273
- N8-C9: 1.407
- C9:C10: 1.414
- C10:C11: 1.375
- C11:C12: 1.401
- C12:N13: 1.379
- N13:N14: 1.268
- N14:S15: 1.724
- S15:C16: 1.707
- C16:C17: 1.399
- C6-N18: 1.460
- N18-C19: 1.461
- C19-C3: 1.522
- C17:C9: 1.385
- C16:C12: 1.403

angle: value (degrees)
- C1-C2-C3: 114.2
- C2-C3-C4: 110.9
- C2-C3-C19: 112.2
- C4-C3-C19: 108.9
- C3-C4-C5: 111.7
- C4-C5-C6: 110.6
- C5-C6-C7: 109.6
- C5-C6-N18: 108.7
- C7-C6-N18: 108.0
- C6-C7-N8: 128.2
- C7-N8-C9: 120.3
- N8-C9-C10: 118.3
- N8-C9-C17: 120.5
- C10-C9-C17: 121.1

CC[C@@H]1CC[C@H](/C=N/c2ccc3nnsc3c2)NC1:

bond: length (Å)
- C1-C2: 1.525
- C2-C3: 1.529
- C3-C4: 1.526
- C4-C5: 1.524
- C5-C6: 1.529
- C6-C7: 1.510
- C7=N8: 1.271
- N8-C9: 1.408
- C9:C10: 1.414
- C10:C11: 1.374
- C11:C12: 1.402
- C12:N13: 1.380
- N13:N14: 1.268
- N14:S15: 1.721
- S15:C16: 1.707
- C16:C17: 1.400
- C6-N18: 1.453
- N18-C19: 1.466
- C19-C3: 1.522
- C17:C9: 1.386
- C16:C12: 1.402

angle: value (degrees)
- C1-C2-C3: 115.7
- C2-C3-C4: 113.2
- C2-C3-C19: 112.5
- C4-C3-C19: 109.0
- C3-C4-C5: 110.2
- C4-C5-C6: 111.1
- C5-C6-C7: 110.7
- C5-C6-N18: 110.1
- C7-C6-N18: 115.0
- C6-C7-N8: 122.0
- C7-N8-C9: 118.5
- N8-C9-C10: 117.2
- N8-C9-C17: 121.6
- C10-C9-C17: 121.1